**Computed reaction energies (isolated molecules, 298.15 K, ±3 to 5 kJ/mol)**

reaction: heat of reaction (kJ/mol)
OB(O)N1CCCC1 + ClCl -> OB(O)N1CCCC1Cl + Cl: -153.6
OB(O)N1CCCC1 + ClCl -> OB(O)N1CCC(Cl)C1 + Cl: -130.0
OB(O)N1CCCSC1 + ClCl -> OB(O)N1CSCCC1Cl + Cl: -136.9
OB(O)N1CCCSC1 + OO -> O=S1CCCN(B(O)O)C1 + O: -216.2
OB(O)NCc1nnsn1 + ClCl -> OB(O)NC(Cl)c1nnsn1 + Cl: -121.3
OB(O)NNc1sccc1NCc1cccc(COC2CCC2)c1 + ClCl -> OB(O)NNc1sccc1NCc1cc(COC2CCC2)ccc1Cl + Cl: -108.3